Acidities, computed (isolated molecules, 298.15 K, ±0.02 eV):

NC(=O)C1COC(=O)C1Cl

ion formed,atom,deprotonation enthalpy (eV)
[NH-]C(=O)C1COC(=O)C1Cl,N,14.834
NC(=O)C1COC(=O)[C-]1Cl,C,15.049

Sc1ccnc(Cl)n1

ion formed,atom,deprotonation enthalpy (eV)
[S-]c1ccnc(Cl)n1,S,14.078